**Conformers, calculated (gas phase, atoms numbered as in the SMILES, hydrogens last, from a machine-learned potential, ±0.004 eV)**

**[SiH3]/C=C/C=N\S**

conformer: shape, ΔE (eV)
1: C2-C3-C4-N5 180°; C4-N5-S6-H13 -180°, 0.000
2: C2-C3-C4-N5 12°; C4-N5-S6-H13 176°, 0.118
3: C2-C3-C4-N5 48°; C4-N5-S6-H13 3°, 0.226

**[SiH3]/C=C\C=N/S**

1: C2-C3-C4-N5 -179°; C4-N5-S6-H13 -180°, 0.000
2: C2-C3-C4-N5 -180°; C4-N5-S6-H13 -180°, 0.000
3: C2-C3-C4-N5 60°; C4-N5-S6-H13 178°, 0.102